## Computed effects of one substituent (gas phase, 298.15 K, ±0.5 kcal/mol)

### Bond dissociation enthalpy

{"substituent": "carboxy", "molecule": "NC(=O)CC(=O)C(=O)O", "product": "NC(=O)[CH]C(=O)C(=O)O + [H]", "bond_dissociation_enthalpy_kcal_per_mol": 90.0}
{"substituent": "trimethylsilyl", "molecule": "C[Si](C)(C)C(=O)CC(N)=O", "product": "C[Si](C)(C)C(=O)[CH]C(N)=O + [H]", "bond_dissociation_enthalpy_kcal_per_mol": 90.1}
{"substituent": "H", "molecule": "NC(=O)CC=O", "product": "NC(=O)[CH]C=O + [H]", "bond_dissociation_enthalpy_kcal_per_mol": 90.1}
{"substituent": "acetyl", "molecule": "CC(=O)C(=O)CC(N)=O", "product": "CC(=O)C(=O)[CH]C(N)=O + [H]", "bond_dissociation_enthalpy_kcal_per_mol": 90.3}
{"substituent": "vinyl", "molecule": "C=CC(=O)CC(N)=O", "product": "C=CC(=O)[CH]C(N)=O + [H]", "bond_dissociation_enthalpy_kcal_per_mol": 91.3}
{"substituent": "aminomethyl", "molecule": "NCC(=O)CC(N)=O", "product": "NCC(=O)[CH]C(N)=O + [H]", "bond_dissociation_enthalpy_kcal_per_mol": 91.4}
{"substituent": "dimethylamino", "molecule": "CN(C)C(=O)CC(N)=O", "product": "CN(C)C(=O)[CH]C(N)=O + [H]", "bond_dissociation_enthalpy_kcal_per_mol": 93.1}
{"substituent": "amino", "molecule": "NC(=O)CC(N)=O", "product": "NC(=O)[CH]C(N)=O + [H]", "bond_dissociation_enthalpy_kcal_per_mol": 93.2}

{"substituent": "ethyl", "molecule": "CCCC(=O)N(C)Cc1ccc(N)cc1", "product": "CCCC(=O)[N]Cc1ccc(N)cc1 + [CH3]", "bond_dissociation_enthalpy_kcal_per_mol": 88.2}
{"substituent": "mercapto", "molecule": "CN(Cc1ccc(N)cc1)C(=O)CS", "product": "[CH3] + Nc1ccc(C[N]C(=O)CS)cc1", "bond_dissociation_enthalpy_kcal_per_mol": 88.7}
{"substituent": "H", "molecule": "CC(=O)N(C)Cc1ccc(N)cc1", "product": "CC(=O)[N]Cc1ccc(N)cc1 + [CH3]", "bond_dissociation_enthalpy_kcal_per_mol": 89.6}
{"substituent": "amino", "molecule": "CN(Cc1ccc(N)cc1)C(=O)CN", "product": "[CH3] + NCC(=O)[N]Cc1ccc(N)cc1", "bond_dissociation_enthalpy_kcal_per_mol": 89.6}
{"substituent": "vinyl", "molecule": "C=CCC(=O)N(C)Cc1ccc(N)cc1", "product": "C=CCC(=O)[N]Cc1ccc(N)cc1 + [CH3]", "bond_dissociation_enthalpy_kcal_per_mol": 89.9}
{"substituent": "chloro", "molecule": "CN(Cc1ccc(N)cc1)C(=O)CCl", "product": "[CH3] + Nc1ccc(C[N]C(=O)CCl)cc1", "bond_dissociation_enthalpy_kcal_per_mol": 90.0}
{"substituent": "nitro", "molecule": "CN(Cc1ccc(N)cc1)C(=O)C[N+](=O)[O-]", "product": "[CH3] + Nc1ccc(C[N]C(=O)C[N+](=O)[O-])cc1", "bond_dissociation_enthalpy_kcal_per_mol": 90.2}

### Proton affinity

{"substituent": "cyano", "molecule": "N#C[SiH2]OCC=O", "product": "N#C[SiH2][OH+]CC=O", "proton_affinity_kcal_per_mol": 179.5}
{"substituent": "H", "molecule": "O=CCO[SiH3]", "product": "O=CC[OH+][SiH3]", "proton_affinity_kcal_per_mol": 190.3}
{"substituent": "phenoxy", "molecule": "O=CCO[SiH2]Oc1ccccc1", "product": "O=CC[OH+][SiH2]Oc1ccccc1", "proton_affinity_kcal_per_mol": 194.4}
{"substituent": "propargyl", "molecule": "C#CC[SiH2]OCC=O", "product": "C#CC[SiH2][OH+]CC=O", "proton_affinity_kcal_per_mol": 195.6}
{"substituent": "hydroxymethyl", "molecule": "O=CCO[SiH2]CO", "product": "O=CC[OH+][SiH2]CO", "proton_affinity_kcal_per_mol": 196.1}
{"substituent": "isopropyl", "molecule": "CC(C)[SiH2]OCC=O", "product": "CC(C)[SiH2][OH+]CC=O", "proton_affinity_kcal_per_mol": 197.1}
{"substituent": "dihydroxyboryl", "molecule": "O=CCO[SiH2]B(O)O", "product": "O=CC[OH+][SiH2]B(O)O", "proton_affinity_kcal_per_mol": 199.7}
{"substituent": "4-methylphenyl", "molecule": "Cc1ccc([SiH2]OCC=O)cc1", "product": "Cc1ccc([SiH2][OH+]CC=O)cc1", "proton_affinity_kcal_per_mol": 200.4}